Calculated forces (kJ/mol/nm, ±9) and positions (nm), distorted molecules. Atoms in the order of the SMILES, hydrogens last

CC(=O)OC(=O)/C=C\[C@@H](O)c1ccc(Cl)cc1

Energy above the relaxed shape: 694.2 kJ/mol

28
forces, positions
C 48 -377 4049 0.4797 -0.2270 -0.0314
C -5263 -9691 723 0.3871 -0.1201 -0.0204
O 803 9827 -540 0.3770 -0.0116 -0.0246
O -18 1617 -823 0.2495 -0.1963 0.0144
C 957 -7565 7630 0.1325 -0.1268 -0.0302
O 285 6766 -8433 0.1215 -0.0615 -0.1186
C -1419 885 1117 0.0181 -0.1786 0.0450
C 6126 1663 -3588 -0.1123 -0.1413 0.0377
C -184 -3216 -3409 -0.1645 -0.0549 -0.0688
O -1902 4947 -3031 -0.2870 -0.1354 -0.1017
C 1865 3098 838 -0.1814 0.0815 -0.0264
C -14630 2203 10611 -0.0615 0.1711 -0.0536
C 4893 -4190 -4033 -0.0962 0.3053 0.0055
C -1875 5183 2935 -0.2038 0.3206 0.0741
Cl -221 -1706 -735 -0.2121 0.4963 0.1510
C -1345 4613 3276 -0.3080 0.2377 0.1062
C 4247 -4879 -4568 -0.2965 0.1184 0.0649
H 115 1012 -867 0.4651 -0.2954 0.0582
H 45 -1144 -2704 0.4680 -0.2892 -0.1103
H 3283 43 -417 0.5610 -0.1667 -0.0140
H 315 -1275 1147 0.0458 -0.2362 0.1269
H -3839 -2373 3453 -0.1782 -0.1863 0.0917
H -994 445 2305 -0.1004 -0.0634 -0.1688
H 1892 -3475 2995 -0.3391 -0.0605 -0.1744
H 8138 -1898 -8214 -0.0024 0.1590 -0.1188
H 24 1442 564 -0.0190 0.3710 -0.0250
H 469 -313 -858 -0.3826 0.2727 0.1808
H -1814 -1642 577 -0.3538 0.0369 0.0867

Bond to hydrogen, length, relaxed length, force on H away from its neighbour:
C1–H18 0.1137 0.1088 -1307
C1–H19 0.1011 0.1088 2808
C1–H20 0.1027 0.1084 2553
C7–H21 0.1039 0.1080 1695
C8–H22 0.0964 0.1084 5669
C9–H23 0.1191 0.1089 -2502
O10–H24 0.1167 0.0959 -4942
C12–H25 0.0888 0.1081 11702
C13–H26 0.1059 0.1079 750
C16–H27 0.1112 0.1080 -989
C17–H28 0.1020 0.1081 2455

C=CC/C=C/S[C@@H](Cl)C=C

Energy above the relaxed shape: 114.3 kJ/mol

21
forces, positions
C -37 -18 -8 0.3810 0.0489 -0.1198
C -4 47 27 0.2671 -0.0013 -0.0726
C -195 -143 97 0.1498 -0.0392 -0.1583
C 5683 3313 -2118 0.0302 0.0466 -0.1290
C -5285 -8382 2850 -0.0840 0.0189 -0.0913
S -1508 1874 -144 -0.2293 0.0983 -0.0697
C 310 -302 42 -0.3003 0.0257 0.0799
Cl 14 2 0 -0.3608 -0.1405 0.0515
C 1 4 13 -0.2058 0.0337 0.1956
C -9 2 -14 -0.1584 -0.0682 0.2668
H -1 -9 7 0.4624 0.0760 -0.0542
H 1 -2 4 0.3956 0.0641 -0.2260
H 2 3 -13 0.2546 -0.0148 0.0343
H -43 -11 19 0.1234 -0.1438 -0.1417
H -57 33 25 0.1779 -0.0289 -0.2634
H 693 279 -275 0.0419 0.1536 -0.1421
H 376 3251 -407 -0.1021 -0.1086 -0.0732
H 47 44 -108 -0.3889 0.0861 0.0988
H 9 18 8 -0.1744 0.1350 0.2174
H 3 -1 -5 -0.1877 -0.1701 0.2466
H -1 3 -1 -0.0891 -0.0501 0.3476

Bond to hydrogen, length, relaxed length, force on H away from its neighbour:
C1–H11 0.1080 0.1080 1
C1–H12 0.1083 0.1083 -4
C2–H13 0.1085 0.1085 -13
C3–H14 0.1091 0.1091 24
C3–H15 0.1093 0.1093 -36
C4–H16 0.1084 0.1084 383
C5–H17 0.1300 0.1083 -3296
C7–H18 0.1089 0.1089 -33
C9–H19 0.1083 0.1083 21
C10–H20 0.1079 0.1079 1
C10–H21 0.1080 0.1080 -1

NC[C@@H]1CC[C@@H](C2CC2)C1=O

Energy above the relaxed shape: 484.8 kJ/mol

26
forces, positions
N -2520 -2862 -1368 -0.1283 0.0518 -0.2810
C 4602 7108 4904 -0.0223 -0.0407 -0.2921
C -1330 -5934 -6186 0.0230 -0.0843 -0.1479
C 1590 -5438 -1701 -0.0891 -0.1504 -0.0596
C -1468 -4088 -95 -0.0397 -0.1283 0.0812
C 895 4798 1478 0.0004 0.0057 0.0739
C -3548 2843 -2351 0.1034 0.0428 0.1919
C 2884 -603 13 0.0919 0.1960 0.2373
C -2399 -856 740 0.0462 0.0859 0.3224
C 5276 13335 9193 0.0405 0.0271 -0.0844
O -2879 -6102 -952 0.0974 0.1505 -0.1006
H -244 606 415 -0.1724 0.0505 -0.3726
H 1069 3458 560 -0.0920 0.1365 -0.2616
H -138 -193 1208 0.0621 0.0023 -0.3545
H -3192 -8864 -5604 -0.0427 -0.1122 -0.3425
H -1431 373 574 0.1225 -0.1403 -0.1605
H -1264 1516 -162 -0.1871 -0.1254 -0.0856
H 559 2193 649 -0.0978 -0.2678 -0.0877
H 187 109 -91 0.0447 -0.1962 0.0970
H 84 610 -275 -0.1118 -0.1616 0.1580
H 1157 -855 -469 -0.0893 0.0759 0.0929
H 1713 -652 -6 0.1955 -0.0038 0.1880
H -1217 -148 -473 0.1915 0.2374 0.2689
H -76 -319 -231 0.0253 0.2663 0.1901
H -349 95 345 0.1098 0.0597 0.4055
H 2039 -128 -115 -0.0682 0.0776 0.3383

Bond to hydrogen, length, relaxed length, force on H away from its neighbour:
N1–H12 0.1017 0.1009 -276
N1–H13 0.0942 0.1013 3638
C2–H14 0.1134 0.1094 -840
C2–H15 0.0898 0.1091 10925
C3–H16 0.1149 0.1097 -1484
C4–H17 0.1044 0.1092 1589
C4–H18 0.1210 0.1089 -2318
C5–H19 0.1095 0.1094 63
C5–H20 0.1105 0.1089 -430
C6–H21 0.1155 0.1099 -1496
C7–H22 0.1033 0.1083 1822
C8–H23 0.1124 0.1079 -1266
C8–H24 0.1077 0.1080 -60
C9–H25 0.1079 0.1079 37
C9–H26 0.1158 0.1080 -2021

O=CCC(=O)COS(=O)(=O)O

Energy above the relaxed shape: 23.3 kJ/mol

17
forces, positions
O 920 1482 -1160 0.2853 -0.0610 -0.0831
C -2359 -1037 1181 0.2485 -0.1501 -0.0154
C 582 -659 -892 0.1019 -0.1599 0.0397
C 295 -962 1151 0.0082 -0.0561 -0.0238
O 175 18 -191 -0.0818 -0.0894 -0.0973
C 26 1310 -1326 0.0333 0.0831 0.0237
O 937 -698 671 -0.0569 0.1806 -0.0379
S -1086 -1624 -62 -0.2071 0.1748 0.0094
O 286 1209 -1113 -0.2159 0.0896 0.1263
O -33 -122 242 -0.2561 0.3067 0.0047
O 600 164 594 -0.2743 0.0976 -0.1126
H 538 -446 153 0.3104 -0.2339 0.0133
H 213 848 111 0.0643 -0.2632 0.0188
H -219 170 0 0.1106 -0.1500 0.1481
H -371 -105 -16 0.1342 0.1133 -0.0088
H -226 -166 481 0.0299 0.0915 0.1307
H -280 616 178 -0.2224 0.0138 -0.1259

Bond to hydrogen, length, relaxed length, force on H away from its neighbour:
C2–H12 0.1081 0.1101 695
C3–H13 0.1119 0.1091 -875
C3–H14 0.1092 0.1094 -2
C6–H15 0.1102 0.1089 -364
C6–H16 0.1074 0.1092 473
O11–H17 0.0995 0.0980 -689